**Dissociation curves of CC(C)N1CC1 and c1cnc[nH]1, N···H (computed, isolated molecules, molecules kept rigid in the shapes that they have in contact, zero with the same shapes far apart, from a machine-learned potential, ±0.1 kcal/mol)**

distance (Å)	energy (kcal/mol)
1.50	-4.3
1.70	-9.0
1.90	-10.1
2.10	-9.5
2.30	-8.4
2.60	-6.5
2.90	-4.9
3.40	-3.0
3.90	-1.9
4.90	-0.9
5.90	-0.5
7.90	-0.2